**Effects of one substituent (calculated, gas phase, 298.15 K, machine-learned potential, ±0.02 eV)**

Bond dissociation enthalpy:

| substituent | molecule | product | bond dissociation enthalpy (eV) |
| --- | --- | --- | --- |
| chloro | C#CN1CCC(Cl)C1 | C#CN1[CH]C(Cl)CC1 + [H] | 3.799 |
| methylthio | C#CN1CCC(SC)C1 | C#CN1[CH]C(SC)CC1 + [H] | 3.872 |
| tert-butyl | C#CN1CCC(C(C)(C)C)C1 | C#CN1[CH]C(C(C)(C)C)CC1 + [H] | 3.933 |
| vinyl | C#CN1CCC(C=C)C1 | C#CN1[CH]C(C=C)CC1 + [H] | 3.954 |
| phenyl | C#CN1CCC(c2ccccc2)C1 | C#CN1[CH]C(c2ccccc2)CC1 + [H] | 3.955 |

Proton affinity:

| substituent | molecule | product | proton affinity (eV) |
| --- | --- | --- | --- |
| acetoxy | CC(=O)CCC(=O)OC(C)=O | CC(=O)CCC(=[OH+])OC(C)=O | 9.053 |
| 4-cyanophenyl | CC(=O)CCC(=O)c1ccc(C#N)cc1 | CC(=O)CCC(=[OH+])c1ccc(C#N)cc1 | 9.130 |
| 4-pyridyl | CC(=O)CCC(=O)c1ccncc1 | CC(=O)CCC(=[OH+])c1ccncc1 | 9.146 |
| dimethylphosphino | CC(=O)CCC(=O)P(C)C | CC(=O)CCC(=[OH+])P(C)C | 9.409 |
| phenyl | CC(=O)CCC(=O)c1ccccc1 | CC(=O)CCC(=[OH+])c1ccccc1 | 9.459 |